# Bond strengths, calculated (gas phase, 298.15 K, ±1.8 kJ/mol)

## CP(C)C=CCO

bond	radicals formed	bond dissociation enthalpy (kJ/mol)
C-H	CP(C)C=[C]CO + hydrogen atom, [H]	444.7
O-H	CP(C)C=CC[O] + hydrogen atom, [H]	442.7
C-H	CP(C)[C]=CCO + hydrogen atom, [H]	423.7
C-H	[CH2]P(C)C=CCO + hydrogen atom, [H]	410.1
C-C	[CH]=CP(C)C + [CH2]O	402.9
C-P	C[P]C + [CH]=CCO	354.3
C-O	[CH2]C=CP(C)C + hydroxyl radical, [OH]	329.9
C-H	CP(C)C=C[CH]O + hydrogen atom, [H]	316.7
C-P	methyl radical, [CH3] + C[P]C=CCO	293.4

## CP(C)C=CCl

bond	radicals formed	bond dissociation enthalpy (kJ/mol)
C-H	CP(C)C=[C]Cl + hydrogen atom, [H]	452.2
C-H	CP(C)[C]=CCl + hydrogen atom, [H]	429.1
C-H	[CH2]P(C)C=CCl + hydrogen atom, [H]	409.9
C-Cl	[CH]=CP(C)C + chlorine atom, [Cl]	394.7
C-P	C[P]C + [CH]=CCl	360.5
C-P	methyl radical, [CH3] + C[P]C=CCl	294.0